Deprotonation enthalpies (computed, isolated molecules, 298.15 K, machine-learned potential, ±0.4 kcal/mol)

**OCC=NCC1CC1**

ion formed: atom, deprotonation enthalpy (kcal/mol)
[O-]CC=NCC1CC1: O, 373.4

**OCC=NCF**

[O-]CC=NCF: O, 366.5

**OCCC=NCBr**

[O-]CCC=NCBr: O, 365.1